## Enthalpies of homolysis, calculated (isolated molecules, 298.15 K, ±1.9 kJ/mol)

### CS(=O)(=O)N1CC1N

bond: radicals formed; enthalpy of homolysis (kJ/mol)
- C-H: CS(=O)(=O)N1[CH]C1N + hydrogen atom, [H]; 440
- C-H: [CH2]S(=O)(=O)N1CC1N + hydrogen atom, [H]; 437
- C-H: CS(=O)(=O)N1C[C]1N + hydrogen atom, [H]; 433
- N-H: CS(=O)(=O)N1CC1[NH] + hydrogen atom, [H]; 423
- C-N: CS(=O)(=O)N1[CH]C1 + amino radical, [NH2]; 408
- C-S: methyl radical, [CH3] + NC1CN1[S](=O)=O; 320
- N-S: C[S](=O)=O + NC1C[N]1; 301

### CS(=O)C1CN1CCl

- C-H: CS(=O)C1[CH]N1CCl + hydrogen atom, [H]; 442
- C-H: CS(=O)[C]1CN1CCl + hydrogen atom, [H]; 435
- C-H: [CH2]S(=O)C1CN1CCl + hydrogen atom, [H]; 430
- C-H: CS(=O)C1CN1[CH]Cl + hydrogen atom, [H]; 404
- C-Cl: [CH2]N1CC1S(C)=O + chlorine atom, [Cl]; 347
- C-N: CS(=O)C1C[N]1 + [CH2]Cl; 335
- C-S: C[S]=O + ClCN1[CH]C1; 246
- C-S: methyl radical, [CH3] + O=[S]C1CN1CCl; 231